## Computed conformers (gas phase, atoms numbered as in the SMILES, hydrogens last, ±0.004 eV)

### CO[C@@]1(B(O)O)CC[C@@H]2CCCC[C@@H]21

| conformer | shape | ΔE (eV) |
| --- | --- | --- |
| 1 | C1-O2-C3-B4 -71°; O2-C3-B4-O5 154°; C3-B4-O5-H18 177°; C3-B4-O6-H19 3°; C8 on C9 axial; C3 on C14 equatorial; hydrogen bond O6-H···O2 2.28 Å | 0.000 |
| 2 | C1-O2-C3-B4 79°; O2-C3-B4-O5 18°; C3-B4-O5-H18 -2°; C3-B4-O6-H19 -175°; C8 on C9 axial; C3 on C14 equatorial; hydrogen bond O5-H···O2 2.14 Å | 0.028 |
| 3 | C1-O2-C3-B4 -75°; O2-C3-B4-O5 -21°; C3-B4-O5-H18 1°; C3-B4-O6-H19 178°; hydrogen bond O5-H···O2 2.22 Å | 0.144 |
| 4 | C1-O2-C3-B4 73°; O2-C3-B4-O5 -48°; C3-B4-O5-H18 178°; C3-B4-O6-H19 179°; C8 on C9 equatorial; C3 on C14 axial | 0.397 |

### CO[C@@]1(B(O)O)CC[C@@H]2CCCC[C@H]21

| conformer | shape | ΔE (eV) |
| --- | --- | --- |
| 1 | C1-O2-C3-B4 -176°; O2-C3-B4-O5 -179°; C3-B4-O5-H18 -179°; C3-B4-O6-H19 0°; C8 on C9 equatorial; C3 on C14 equatorial; hydrogen bond O6-H···O2 2.04 Å | 0.000 |
| 2 | C1-O2-C3-B4 -59°; O2-C3-B4-O5 163°; C3-B4-O5-H18 -6°; C3-B4-O6-H19 -175°; C8 on C9 equatorial; C3 on C14 equatorial | 0.119 |
| 3 | C1-O2-C3-B4 -58°; O2-C3-B4-O5 -24°; C3-B4-O5-H18 -176°; C3-B4-O6-H19 173°; C8 on C9 equatorial; C3 on C14 equatorial | 0.221 |
| 4 | C1-O2-C3-B4 41°; O2-C3-B4-O5 34°; C3-B4-O5-H18 176°; C3-B4-O6-H19 -173°; C8 on C9 equatorial; C3 on C14 equatorial | 0.297 |

### CO[C@@]1(B(O)O)CC[C@H]2CCCC[C@@H]21

| conformer | shape | ΔE (eV) |
| --- | --- | --- |
| 1 | C1-O2-C3-B4 174°; O2-C3-B4-O5 -7°; C3-B4-O5-H18 2°; C3-B4-O6-H19 -180°; C8 on C9 equatorial; C3 on C14 equatorial; hydrogen bond O5-H···O2 2.04 Å | 0.000 |
| 2 | C1-O2-C3-B4 77°; O2-C3-B4-O5 18°; C3-B4-O5-H18 -2°; C3-B4-O6-H19 -174°; C8 on C9 equatorial; C3 on C14 equatorial; hydrogen bond O5-H···O2 2.21 Å | 0.052 |
| 3 | C1-O2-C3-B4 -70°; O2-C3-B4-O5 153°; C3-B4-O5-H18 -3°; C3-B4-O6-H19 2°; C8 on C9 equatorial; C3 on C14 equatorial; hydrogen bond O6-H···O2 2.30 Å | 0.142 |
| 4 | C1-O2-C3-B4 -74°; O2-C3-B4-O5 160°; C3-B4-O5-H18 178°; C3-B4-O6-H19 0°; hydrogen bond O6-H···O2 2.26 Å | 0.305 |

### Cl[C@@H](O[C@@]12CCCC[C@@H]1CCCCO2)n1cccc1

| conformer | shape | ΔE (eV) |
| --- | --- | --- |
| 1 | Cl1-C2-O3-C4 -127°; C2-O3-C4-C5 68°; Cl1-C2-N15-C16 -77° | 0.000 |
| 2 | Cl1-C2-O3-C4 -113°; C2-O3-C4-C5 62°; Cl1-C2-N15-C16 -80° | 0.055 |
| 3 | Cl1-C2-O3-C4 -106°; C2-O3-C4-C5 64°; Cl1-C2-N15-C16 106°; O3 on C4 equatorial; O14 on C4 axial; C10 on C9 equatorial | 0.097 |

### Cl[C@@H](O[C@@]12CCCC[C@H]1CCCCO2)n1cccc1

| conformer | shape | ΔE (eV) |
| --- | --- | --- |
| 1 | Cl1-C2-O3-C4 -110°; C2-O3-C4-C5 68°; Cl1-C2-N15-C16 90°; O3 on C4 axial; O14 on C4 equatorial; C10 on C9 equatorial | 0.000 |
| 2 | Cl1-C2-O3-C4 -117°; C2-O3-C4-C5 68°; Cl1-C2-N15-C16 98°; O3 on C4 axial; O14 on C4 equatorial; C10 on C9 equatorial | 0.000 |
| 3 | Cl1-C2-O3-C4 -114°; C2-O3-C4-C5 70°; Cl1-C2-N15-C16 102°; O3 on C4 axial; O14 on C4 equatorial; C10 on C9 equatorial | 0.048 |
| 4 | Cl1-C2-O3-C4 -124°; C2-O3-C4-C5 72°; Cl1-C2-N15-C16 111°; O3 on C4 axial; O14 on C4 equatorial; C10 on C9 equatorial | 0.049 |
| 5 | Cl1-C2-O3-C4 -101°; C2-O3-C4-C5 74°; Cl1-C2-N15-C16 -87°; O3 on C4 axial; O14 on C4 equatorial; C10 on C9 equatorial | 0.072 |

### Cl[C@@H](O[C@]12CCCC[C@@H]1CCCCO2)n1cccc1

| conformer | shape | ΔE (eV) |
| --- | --- | --- |
| 1 | Cl1-C2-O3-C4 -130°; C2-O3-C4-C5 -60°; Cl1-C2-N15-C16 107°; O3 on C4 axial; O14 on C4 equatorial; C10 on C9 equatorial | 0.000 |
| 2 | Cl1-C2-O3-C4 -129°; C2-O3-C4-C5 -62°; Cl1-C2-N15-C16 -75°; O3 on C4 axial; O14 on C4 equatorial; C10 on C9 equatorial | 0.001 |
| 3 | Cl1-C2-O3-C4 -130°; C2-O3-C4-C5 -62°; Cl1-C2-N15-C16 -74°; O3 on C4 axial; O14 on C4 equatorial; C10 on C9 equatorial | 0.061 |
| 4 | Cl1-C2-O3-C4 -127°; C2-O3-C4-C5 -67°; Cl1-C2-N15-C16 -73°; O3 on C4 axial; O14 on C4 equatorial; C10 on C9 equatorial | 0.073 |